# Geometry, calculated (isolated molecules, Å, at the energy minimum)

## CC(=O)Oc1cc(S)ccn1, C7H7NO2S

18
CC(=O)Oc1cc(S)ccn1 C7H7NO2S
S -2.3119 0.9677 -2.8222
N -0.9246 0.5421 1.4907
C -1.7371 0.7909 -1.1746
C 3.1392 -1.2713 0.9575
C -2.6292 1.0402 -0.1288
H -1.1836 0.5660 -3.4152
C -0.4362 0.4222 -0.8617
O 1.1894 0.0208 0.8632
H -2.8391 1.0896 2.0019
H 3.0850 -1.3473 2.0414
C 1.7558 -1.1331 0.4040
C -0.1090 0.3157 0.4841
H 3.6060 -2.1567 0.5426
O 1.2015 -1.9055 -0.3252
H 3.7212 -0.3842 0.7182
H 0.2984 0.2099 -1.6226
H -3.6520 1.3286 -0.3229
C -2.1738 0.9043 1.1696

Rotational constants (GHz): 1.865, 0.572, 0.461

## CC(=O)Oc1ccnc(Cl)c1, C7H6ClNO2

17
CC(=O)Oc1ccnc(Cl)c1 C7H6ClNO2
H 0.4696 -1.5834 -1.2078
C 1.5826 -2.0189 0.5788
H -2.9939 1.3050 -2.3427
N 2.0080 -1.6520 1.7945
H -1.3562 1.9114 -2.6901
C 0.7843 -1.2354 -0.2381
C -1.4709 0.4947 -1.1163
O -0.3249 0.9152 -0.4900
Cl 2.1805 0.0235 3.7816
O -1.9113 -0.6124 -1.0169
C -2.0540 1.6223 -1.9067
C 0.4016 0.0067 0.2517
H 0.5400 1.3801 1.9003
C 0.8200 0.4178 1.5029
H -2.2048 2.4854 -1.2628
H 1.9043 -2.9957 0.2453
C 1.6251 -0.4642 2.2163

Rotational constants (GHz): 2.381, 0.490, 0.426

## CC(=O)Oc1ccnc(N)c1, C7H8N2O2

19
CC(=O)Oc1ccnc(N)c1 C7H8N2O2
H -1.6255 -3.3792 -1.0414
C 1.6837 1.8894 -0.8172
N 0.9603 2.6739 -0.0117
H 2.0045 -0.0385 -1.7336
O -0.0646 -1.2725 -0.7992
H 2.5522 2.3526 -1.2663
N -0.8813 2.9793 1.3407
C -0.4099 -2.1506 0.1891
C -0.7420 -3.4799 -0.4140
H -1.4013 2.5395 2.0792
O -0.4330 -1.8771 1.3542
C 0.2604 0.0332 -0.4731
C 1.3915 0.5643 -1.0828
C -0.1206 2.1381 0.5533
H 0.0758 -3.8155 -1.0468
C -0.5255 0.8111 0.3462
H -1.4098 0.4186 0.8218
H -0.3867 3.8084 1.6232
H -0.9280 -4.1953 0.3783

Rotational constants (GHz): 2.453, 0.695, 0.570

## CC(=O)Oc1ccnc([N+](=O)[O-])c1, C7H6N2O4

19
CC(=O)Oc1ccnc([N+](=O)[O-])c1 C7H6N2O4
C 2.2957 0.2514 0.7842
H 0.6295 0.8142 2.0199
O -1.3110 0.4282 0.1426
N 2.7620 -0.1869 -0.3872
H -3.4618 1.5710 1.1597
C 0.9490 0.4610 1.0541
C -1.9786 0.0655 1.2889
C 1.8601 -0.4220 -1.3119
H 3.0371 0.4473 1.5459
C 0.0403 0.1922 0.0395
O 3.5883 -1.0421 -2.7328
O -1.4593 -0.4997 2.2048
H -0.1808 -0.4772 -2.0030
C 0.4913 -0.2640 -1.1890
C -3.4099 0.4841 1.1865
H -3.9554 0.1065 2.0430
O 1.5560 -1.1331 -3.4879
H -3.8411 0.1101 0.2612
N 2.3888 -0.9064 -2.6184

Rotational constants (GHz): 2.010, 0.424, 0.362

## CC(=O)Oc1ccncc1, C7H7NO2

17
CC(=O)Oc1ccncc1 C7H7NO2
H 0.4576 -2.0916 1.1498
H -0.2058 2.0148 0.1188
N 1.5289 0.7081 2.7017
H -1.3500 -0.3042 -3.7457
H 1.1381 2.6359 2.1073
C 0.2152 1.2547 0.7564
C -1.5327 -0.6830 -2.7471
H 1.7835 -1.2913 3.1042
C 0.9721 1.5932 1.8712
C 1.3316 -0.5819 2.4238
C -0.5472 -0.0729 -1.8003
O -0.7594 -0.5573 -0.5378
C 0.5965 -1.0377 1.3366
H -2.5439 -0.4391 -2.4288
O 0.3126 0.7118 -2.0765
H -1.4321 -1.7658 -2.7290
C 0.0350 -0.0937 0.4955

Rotational constants (GHz): 3.838, 0.821, 0.723

## CC(=O)c1cc(-c2ccccc2)ccn1, C13H11NO

26
CC(=O)c1cc(-c2ccccc2)ccn1 C13H11NO
H -2.2258 -0.2552 5.0580
C 0.1550 0.4162 -0.2421
H -0.4974 -1.3617 0.8141
O -1.5064 -1.5617 3.0439
N -0.7380 1.7392 2.0810
H -0.1405 3.4825 1.1723
C 1.5018 -1.5888 -3.7689
C 0.3677 -2.0364 -3.1001
C -0.4030 -0.2857 0.8237
H -0.9590 -1.7305 -1.4452
H 2.3163 1.0108 -1.7564
H -2.6647 1.1199 4.0036
C 1.7585 0.1676 -2.1404
C -1.8720 0.4337 4.2980
C 0.2527 1.8022 -0.1050
C -0.2029 2.4080 1.0582
C 2.1976 -0.4867 -3.2845
C -1.4150 -0.3528 3.1041
H -0.1800 -2.8895 -3.4742
H 0.6583 2.4086 -0.9025
C 0.6213 -0.2755 -1.4610
H -1.0583 1.0483 4.6778
H 1.8429 -2.0967 -4.6595
C -0.0681 -1.3865 -1.9524
H 3.0864 -0.1405 -3.7923
C -0.8273 0.4115 1.9498

Rotational constants (GHz): 1.487, 0.318, 0.269